# Effects of one substituent, calculated (gas phase, 298.15 K, ±0.6 kcal/mol)

## Addition of methanol to the carbonyl group with CO

| substituent | molecule | product | reaction enthalpy (kcal/mol) |
| --- | --- | --- | --- |
| acetamido | CC(=O)NCC(=O)CC#N | COC(O)(CC#N)CNC(C)=O | -14.5 |
| cyano | N#CCC(=O)CC#N | COC(O)(CC#N)CC#N | -14.3 |
| carbamoyl | N#CCC(=O)CC(N)=O | COC(O)(CC#N)CC(N)=O | -14.2 |
| acetoxy | CC(=O)OCC(=O)CC#N | COC(O)(CC#N)COC(C)=O | -14.1 |
| dimethylamino | CN(C)CC(=O)CC#N | COC(O)(CC#N)CN(C)C | -13.1 |
| methylthio | CSCC(=O)CC#N | COC(O)(CC#N)CSC | -12.9 |
| 4-methylphenyl | Cc1ccc(CC(=O)CC#N)cc1 | COC(O)(CC#N)Cc1ccc(C)cc1 | -11.6 |
| cyclopropyl | N#CCC(=O)CC1CC1 | COC(O)(CC#N)CC1CC1 | -11.4 |

## Bond dissociation enthalpy

| substituent | molecule | product | bond dissociation enthalpy (kcal/mol) |
| --- | --- | --- | --- |
| tert-butyl | CC(C)(C)c1ccc2nc(C(N)=O)[nH]c2c1 | CC(C)(C)c1c[c]c2nc(C(N)=O)[nH]c2c1 + [H] | 114.3 |
| methyl | Cc1ccc2nc(C(N)=O)[nH]c2c1 | Cc1c[c]c2nc(C(N)=O)[nH]c2c1 + [H] | 114.4 |
| methylthio | CSc1ccc2nc(C(N)=O)[nH]c2c1 | CSc1c[c]c2nc(C(N)=O)[nH]c2c1 + [H] | 114.4 |
| amino | NC(=O)c1nc2ccc(N)cc2[nH]1 | NC(=O)c1nc2[c]cc(N)cc2[nH]1 + [H] | 114.5 |
| H | NC(=O)c1nc2ccccc2[nH]1 | NC(=O)c1nc2[c]cccc2[nH]1 + [H] | 114.6 |
| chloro | NC(=O)c1nc2ccc(Cl)cc2[nH]1 | NC(=O)c1nc2[c]cc(Cl)cc2[nH]1 + [H] | 114.9 |
| acetoxy | CC(=O)Oc1ccc2nc(C(N)=O)[nH]c2c1 | CC(=O)Oc1c[c]c2nc(C(N)=O)[nH]c2c1 + [H] | 114.9 |
| fluoro | NC(=O)c1nc2ccc(F)cc2[nH]1 | NC(=O)c1nc2[c]cc(F)cc2[nH]1 + [H] | 115.0 |

| substituent | molecule | product | bond dissociation enthalpy (kcal/mol) |
| --- | --- | --- | --- |
| tert-butyl | CC(C)(C)c1ccnc(C2CC2)n1 | CC(C)(C)c1c[c]nc(C2CC2)n1 + [H] | 106.1 |
| phenyl | c1ccc(-c2ccnc(C3CC3)n2)cc1 | [c]1cc(-c2ccccc2)nc(C2CC2)n1 + [H] | 106.4 |
| 2-oxopropyl | CC(=O)Cc1ccnc(C2CC2)n1 | CC(=O)Cc1c[c]nc(C2CC2)n1 + [H] | 106.5 |
| formyl | O=Cc1ccnc(C2CC2)n1 | O=Cc1c[c]nc(C2CC2)n1 + [H] | 106.7 |
| methylthio | CSc1ccnc(C2CC2)n1 | CSc1c[c]nc(C2CC2)n1 + [H] | 106.7 |
| methoxycarbonyl | COC(=O)c1ccnc(C2CC2)n1 | COC(=O)c1c[c]nc(C2CC2)n1 + [H] | 106.8 |
| carboxy | O=C(O)c1ccnc(C2CC2)n1 | O=C(O)c1c[c]nc(C2CC2)n1 + [H] | 107.2 |
| acetoxy | CC(=O)Oc1ccnc(C2CC2)n1 | CC(=O)Oc1c[c]nc(C2CC2)n1 + [H] | 107.3 |